**Enthalpies of isomers (calculated, gas phase, 298.15 K)**

C11H9F2NO2 (±1.1 kJ/mol):

| isomer | relative enthalpy (kJ/mol) |
| --- | --- |
| C=C(/C=C\C(F)F)c1ccc([N+](=O)[O-])cc1 | 9 |
| C=C(/C=C/C(F)F)c1ccc([N+](=O)[O-])cc1 | 0 |

C19H20F3NO (±1.4 kJ/mol):

| isomer | relative enthalpy (kJ/mol) |
| --- | --- |
| C=C[C@H]1N[C@@H](C(F)(F)F)OC[C@@H]1CCc1cccc2ccccc12 | 0 |
| C=C[C@H]1N[C@H](C(F)(F)F)OC[C@H]1CCc1cccc2ccccc12 | 9 |
| C=C[C@H]1N[C@H](C(F)(F)F)OC[C@@H]1CCc1cccc2ccccc12 | 5 |
| C=C[C@H]1N[C@@H](C(F)(F)F)OC[C@H]1CCc1cccc2ccccc12 | 10 |

C8H13NO2 (±0.9 kJ/mol):

| isomer | relative enthalpy (kJ/mol) |
| --- | --- |
| C=CC[C@H](O)/C=C/NC(C)=O | 9 |
| C=CC[C@H](O)/C=C\NC(C)=O | 0 |

C12H20N4O4S2 (±1.3 kJ/mol):

| isomer | relative enthalpy (kJ/mol) |
| --- | --- |
| CS[C@H]1N[C@]2(C(=O)N[C@@]34NCO[C@@H]3CCO4)NCSC[C@H]2O1 | 0 |
| CS[C@H]1N[C@]2(C(=O)N[C@]34NCO[C@@H]3CCO4)NCSC[C@H]2O1 | 95 |

C4H9BN2O3 (±1.9 kJ/mol):

| isomer | relative enthalpy (kJ/mol) |
| --- | --- |
| CO[C@](N)(C#N)CB(O)O | 8 |
| CC(=O)N[C@H]1N[C@H]1B(O)O | 0 |
| CC(=O)N[N@]1C[C@H]1B(O)O | 107 |

C13H25N2O2P (±3 kJ/mol):

| isomer | relative enthalpy (kJ/mol) |
| --- | --- |
| CC(=O)N[C@H]1C[C@@H](P(C)C)CC[C@H](C=O)C[C@H]1N | 0 |
| CP(C)[C@H]1CCCCC[C@@H]1C(=O)N[C@@H]1NCCO1 | 18 |

C11H12ClNO (±3 kJ/mol):

| isomer | relative enthalpy (kJ/mol) |
| --- | --- |
| CN(C)C(=C=O)Cc1ccc(Cl)cc1 | 140 |
| C=C[C@H](Cl)OC/C=C/c1ccncc1 | 147 |
| CC(=O)C[C@H]1N[C@H]1c1ccc(Cl)cc1 | 75 |
| C=C[C@H](OC(C)=N)c1ccc(Cl)cc1 | 60 |
| C=C[C@H](OC/C=C\Cl)c1ccncc1 | 172 |
| CC(=O)CCC(=N)c1ccc(Cl)cc1 | 0 |

C5H5FN2O5 (±1 kJ/mol):

| isomer | relative enthalpy (kJ/mol) |
| --- | --- |
| N#C[C@]1([C@](O)(F)OC[N+](=O)[O-])CO1 | 3 |
| N#C[C@]1([C@@](O)(F)OC[N+](=O)[O-])CO1 | 0 |